**Computed bonds broken and formed (gas phase, 298.15 K, bond dissociation enthalpies in kJ/mol, from a machine-learned potential, ±2 kJ/mol)**

C#Cc1cccc(C#C)c1C(=O)O + [H][H] -> O=CO + C#Cc1cccc(C#C)c1; broken C-C in C#Cc1cccc(C#C)c1C(=O)O 426.9, H-H in [H][H] 435.4; formed C-H in O=CO 411.6, C-H in C#Cc1cccc(C#C)c1 482.3; ΔH 862.3 - 893.9 = -31.6 kJ/mol